# Computed effects of one substituent (gas phase, 298.15 K, ±0.02 eV)

## Addition of methanol to the carbonyl group with CO

| substituent | molecule | product | reaction enthalpy (eV) |
| --- | --- | --- | --- |
| fluoro | CC#CCC(=O)C(O)F | CC#CCC(O)(OC)C(O)F | -0.565 |
| nitro | CC#CCC(=O)C(O)[N+](=O)[O-] | CC#CCC(O)(OC)C(O)[N+](=O)[O-] | -0.563 |
| hydroxy | CC#CCC(=O)C(O)O | CC#CCC(O)(OC)C(O)O | -0.531 |
| ethynyl | C#CC(O)C(=O)CC#CC | C#CC(O)C(O)(CC#CC)OC | -0.525 |
| H | CC#CCC(=O)CO | CC#CCC(O)(CO)OC | -0.478 |
| phenyl | CC#CCC(=O)C(O)c1ccccc1 | CC#CCC(O)(OC)C(O)c1ccccc1 | -0.412 |
| 4-methylphenyl | CC#CCC(=O)C(O)c1ccc(C)cc1 | CC#CCC(O)(OC)C(O)c1ccc(C)cc1 | -0.357 |

## Bond dissociation enthalpy

| substituent | molecule | product | bond dissociation enthalpy (eV) |
| --- | --- | --- | --- |
| tert-butyl | CC(C)(C)CC(=O)Nc1cccc(CO)c1 | CC(C)(C)C[C]=O + [NH]c1cccc(CO)c1 | 3.600 |
| methyl | CCC(=O)Nc1cccc(CO)c1 | CC[C]=O + [NH]c1cccc(CO)c1 | 3.605 |
| ethyl | CCCC(=O)Nc1cccc(CO)c1 | CCC[C]=O + [NH]c1cccc(CO)c1 | 3.622 |
| cyclopropyl | O=C(CC1CC1)Nc1cccc(CO)c1 | O=[C]CC1CC1 + [NH]c1cccc(CO)c1 | 3.661 |
| bromo | O=C(CBr)Nc1cccc(CO)c1 | O=[C]CBr + [NH]c1cccc(CO)c1 | 3.662 |
| vinyl | C=CCC(=O)Nc1cccc(CO)c1 | C=CC[C]=O + [NH]c1cccc(CO)c1 | 3.665 |
| acetoxy | CC(=O)OCC(=O)Nc1cccc(CO)c1 | CC(=O)OC[C]=O + [NH]c1cccc(CO)c1 | 3.695 |
| amino | NCC(=O)Nc1cccc(CO)c1 | NC[C]=O + [NH]c1cccc(CO)c1 | 3.700 |
| hydroxy | O=C(CO)Nc1cccc(CO)c1 | O=[C]CO + [NH]c1cccc(CO)c1 | 3.719 |
| dimethylamino | CN(C)CC(=O)Nc1cccc(CO)c1 | CN(C)C[C]=O + [NH]c1cccc(CO)c1 | 3.720 |
| methylthio | CSCC(=O)Nc1cccc(CO)c1 | CSC[C]=O + [NH]c1cccc(CO)c1 | 3.721 |
| formyl | O=CCC(=O)Nc1cccc(CO)c1 | O=[C]CC=O + [NH]c1cccc(CO)c1 | 3.743 |
| methoxy | COCC(=O)Nc1cccc(CO)c1 | COC[C]=O + [NH]c1cccc(CO)c1 | 3.750 |
| nitro | O=C(C[N+](=O)[O-])Nc1cccc(CO)c1 | O=[C]C[N+](=O)[O-] + [NH]c1cccc(CO)c1 | 3.759 |
| carbamoyl | NC(=O)CC(=O)Nc1cccc(CO)c1 | NC(=O)C[C]=O + [NH]c1cccc(CO)c1 | 3.760 |
| ethynyl | C#CCC(=O)Nc1cccc(CO)c1 | C#CC[C]=O + [NH]c1cccc(CO)c1 | 3.764 |
| fluoro | O=C(CF)Nc1cccc(CO)c1 | O=[C]CF + [NH]c1cccc(CO)c1 | 3.780 |
| methoxycarbonyl | COC(=O)CC(=O)Nc1cccc(CO)c1 | COC(=O)C[C]=O + [NH]c1cccc(CO)c1 | 3.780 |
| cyano | N#CCC(=O)Nc1cccc(CO)c1 | N#CC[C]=O + [NH]c1cccc(CO)c1 | 3.785 |
| methylsulfonyl | CS(=O)(=O)CC(=O)Nc1cccc(CO)c1 | CS(=O)(=O)C[C]=O + [NH]c1cccc(CO)c1 | 3.845 |

## Proton affinity

| substituent | molecule | product | proton affinity (eV) |
| --- | --- | --- | --- |
| trifluoromethyl | O=[N+]([O-])N1CCN(C(F)(F)F)CC1 | O=[N+]([O-])[NH+]1CCN(C(F)(F)F)CC1 | 8.262 |
| formyl | O=CN1CCN([N+](=O)[O-])CC1 | O=CN1CC[NH+]([N+](=O)[O-])CC1 | 8.275 |
| fluoro | O=[N+]([O-])N1CCN(F)CC1 | O=[N+]([O-])[NH+]1CCN(F)CC1 | 8.305 |
| chloro | O=[N+]([O-])N1CCN(Cl)CC1 | O=[N+]([O-])[NH+]1CCN(Cl)CC1 | 8.338 |
| ethynyl | C#CN1CCN([N+](=O)[O-])CC1 | C#CN1CC[NH+]([N+](=O)[O-])CC1 | 8.429 |
| methoxycarbonyl | COC(=O)N1CCN([N+](=O)[O-])CC1 | COC(=O)N1CC[NH+]([N+](=O)[O-])CC1 | 8.469 |
| amino | NN1CCN([N+](=O)[O-])CC1 | NN1CC[NH+]([N+](=O)[O-])CC1 | 8.538 |
| hydroxy | O=[N+]([O-])N1CCN(O)CC1 | O=[N+]([O-])[NH+]1CCN(O)CC1 | 8.546 |
| carbamoyl | NC(=O)N1CCN([N+](=O)[O-])CC1 | NC(=O)N1CC[NH+]([N+](=O)[O-])CC1 | 8.590 |
| methoxy | CON1CCN([N+](=O)[O-])CC1 | CON1CC[NH+]([N+](=O)[O-])CC1 | 8.597 |
| H | O=[N+]([O-])N1CCNCC1 | O=[N+]([O-])[NH+]1CCNCC1 | 8.599 |
| methyl | CN1CCN([N+](=O)[O-])CC1 | CN1CC[NH+]([N+](=O)[O-])CC1 | 8.609 |
| dimethylamino | CN(C)N1CCN([N+](=O)[O-])CC1 | CN(C)N1CC[NH+]([N+](=O)[O-])CC1 | 8.634 |
| ethyl | CCN1CCN([N+](=O)[O-])CC1 | CCN1CC[NH+]([N+](=O)[O-])CC1 | 8.647 |
| cyclopropyl | O=[N+]([O-])N1CCN(C2CC2)CC1 | O=[N+]([O-])[NH+]1CCN(C2CC2)CC1 | 8.649 |
| benzyl | O=[N+]([O-])N1CCN(Cc2ccccc2)CC1 | O=[N+]([O-])[NH+]1CCN(Cc2ccccc2)CC1 | 8.681 |
| isopropyl | CC(C)N1CCN([N+](=O)[O-])CC1 | CC(C)N1CC[NH+]([N+](=O)[O-])CC1 | 8.698 |
| tert-butyl | CC(C)(C)N1CCN([N+](=O)[O-])CC1 | CC(C)(C)N1CC[NH+]([N+](=O)[O-])CC1 | 8.731 |
| acetamido | CC(=O)NN1CCN([N+](=O)[O-])CC1 | CC(=O)NN1CC[NH+]([N+](=O)[O-])CC1 | 8.956 |
| aminomethyl | NCN1CCN([N+](=O)[O-])CC1 | NCN1CC[NH+]([N+](=O)[O-])CC1 | 8.959 |